Conformers (calculated, isolated molecules, atoms numbered as in the SMILES, hydrogens last, ±0.1 kcal/mol)

**F/C(=C/Cc1ccccc1)C1CC1**

conformer,shape,ΔE (kcal/mol)
1,C2-C3-C4-C5 -118°; C3-C4-C5-C6 65°; F1-C2-C11-C12 35°,0.00
2,C2-C3-C4-C5 -113°; C3-C4-C5-C6 32°; F1-C2-C11-C12 -69°,0.98
3,C2-C3-C4-C5 120°; C3-C4-C5-C6 -68°; F1-C2-C11-C12 -131°,1.61
4,C2-C3-C4-C5 -124°; C3-C4-C5-C6 -113°; F1-C2-C11-C12 135°,1.63
5,C2-C3-C4-C5 -120°; C3-C4-C5-C6 113°; F1-C2-C11-C12 -128°,1.79

**COc1ccc(C[C@](N)(C#N)C2CCC2)cc1**

conformer,shape,ΔE (kcal/mol)
1,C1-O2-C3-C4 180°; C5-C6-C7-C8 85°; C6-C7-C8-N9 59°; C7-C8-N9-H25 -180°; C7-C8-C12-C13 173°,0.00
2,C1-O2-C3-C4 180°; C5-C6-C7-C8 102°; C6-C7-C8-N9 -173°; C7-C8-N9-H25 -60°; C7-C8-C12-C13 78°,1.06
3,C1-O2-C3-C4 179°; C5-C6-C7-C8 -93°; C6-C7-C8-N9 58°; C7-C8-N9-H25 -61°; C7-C8-C12-C13 70°,1.27
4,C1-O2-C3-C4 179°; C5-C6-C7-C8 84°; C6-C7-C8-N9 58°; C7-C8-N9-H25 -180°; C7-C8-C12-C13 173°,1.42
5,C1-O2-C3-C4 1°; C5-C6-C7-C8 103°; C6-C7-C8-N9 -176°; C7-C8-N9-H25 -171°; C7-C8-C12-C13 -65°,1.86

**S=C(CS)OCCl**

conformer,shape,ΔE (kcal/mol)
1,S1-C2-C3-S4 -93°; C2-C3-S4-H10 66°; S1-C2-O5-C6 1°; C2-O5-C6-Cl7 -85°,0.00
2,S1-C2-C3-S4 95°; C2-C3-S4-H10 -65°; S1-C2-O5-C6 -5°; C2-O5-C6-Cl7 -82°,0.12
3,S1-C2-C3-S4 92°; C2-C3-S4-H10 -65°; S1-C2-O5-C6 -3°; C2-O5-C6-Cl7 180°,0.87
4,S1-C2-C3-S4 -108°; C2-C3-S4-H10 -67°; S1-C2-O5-C6 2°; C2-O5-C6-Cl7 179°,0.98

12
S=C(CS)OCCl conformer 1, 0.00 kcal/mol
S 1.499 -0.735 -1.029
C 0.479 0.026 -0.022
C 0.786 0.328 1.413
S 0.178 -1.005 2.486
O -0.764 0.447 -0.313
C -1.273 0.206 -1.601
Cl -0.774 1.473 -2.735
H 1.853 0.459 1.550
H 0.254 1.224 1.727
H 1.026 -1.931 2.023
H -0.915 -0.743 -1.986
H -2.350 0.250 -1.510

12
S=C(CS)OCCl conformer 2, 0.12 kcal/mol
S 0.446 1.845 0.606
C -0.258 0.420 0.274
C -1.607 0.277 -0.359
S -1.440 0.068 -2.155
O 0.267 -0.799 0.495
C 1.590 -0.888 0.963
Cl 2.748 -0.751 -0.370
H -2.092 -0.630 -0.003
H -2.219 1.144 -0.137
H -0.929 1.285 -2.374
H 1.804 -0.094 1.671
H 1.690 -1.877 1.390

12
S=C(CS)OCCl conformer 3, 0.87 kcal/mol
S 1.711 -0.633 -0.804
C 0.352 0.152 -0.367
C -0.584 0.810 -1.335
S -1.899 -0.344 -1.824
O -0.107 0.279 0.879
C 0.634 -0.379 1.896
Cl -0.176 -0.042 3.417
H -1.090 1.646 -0.856
H -0.040 1.149 -2.209
H -1.083 -1.199 -2.452
H 0.637 -1.450 1.720
H 1.646 0.010 1.935

12
S=C(CS)OCCl conformer 4, 0.98 kcal/mol
S -1.563 -1.518 0.452
C -0.443 -0.340 0.488
C -0.365 0.742 1.522
S -0.861 2.351 0.843
O 0.544 -0.179 -0.401
C 0.582 -1.096 -1.483
Cl 1.937 -0.624 -2.498
H 0.646 0.805 1.921
H -1.063 0.523 2.323
H 0.177 2.476 0.008
H 0.744 -2.104 -1.117
H -0.336 -1.035 -2.059

**N[C@]12CC[C@H]1[C@H](B(O)O)NC2**

conformer,shape,ΔE (kcal/mol)
1,H12-N1-C2-C3 -68°; C5-C6-B7-O8 -136°; C6-B7-O8-H20 2°; C6-B7-O9-H21 177°; hydrogen bond O8-H···N10 2.13 Å,0.00
2,H12-N1-C2-C3 -66°; C5-C6-B7-O8 46°; C6-B7-O8-H20 -2°; C6-B7-O9-H21 1°; hydrogen bond O9-H···N10 2.12 Å,2.28
3,H12-N1-C2-C3 51°; C5-C6-B7-O8 -136°; C6-B7-O8-H20 -178°; C6-B7-O9-H21 175°,6.25
4,H12-N1-C2-C3 165°; C5-C6-B7-O8 -89°; C6-B7-O8-H20 178°; C6-B7-O9-H21 -175°,7.34

**N[C@]12CC[C@H]1[C@@H](B(O)O)NC2**

conformer,shape,ΔE (kcal/mol)
1,H12-N1-C2-C3 169°; C5-C6-B7-O8 -79°; C6-B7-O8-H20 178°; C6-B7-O9-H21 -1°; hydrogen bond O9-H···N10 2.23 Å,0.00
2,H12-N1-C2-C3 172°; C5-C6-B7-O8 -83°; C6-B7-O8-H20 -4°; C6-B7-O9-H21 -178°,3.14
3,H12-N1-C2-C3 170°; C5-C6-B7-O8 -15°; C6-B7-O8-H20 5°; C6-B7-O9-H21 -180°,3.54
4,H12-N1-C2-C3 37°; C5-C6-B7-O8 -34°; C6-B7-O8-H20 3°; C6-B7-O9-H21 2°,4.01
5,H12-N1-C2-C3 173°; C5-C6-B7-O8 -80°; C6-B7-O8-H20 177°; C6-B7-O9-H21 -179°,5.68